## Bond dissociation enthalpies (calculated, isolated molecules, 298.15 K, ±0.6 kcal/mol)

### CC#CC(N)C(=O)NC

bond	radicals formed	bond dissociation enthalpy (kcal/mol)
C-C	[CH3] (methyl radical) + [C]#CC(N)C(=O)NC	125.9
N-H	CC#CC(N)C(=O)[N]C + [H] (hydrogen atom)	108.1
C-C	[C]#CC + CNC(=O)[CH]N	105.4
N-H	CC#CC([NH])C(=O)NC + [H] (hydrogen atom)	101.4
C-N	CC#CC(N)[C]=O + C[NH]	98.7
C-N	CC#CC(N)C([NH])=O + [CH3] (methyl radical)	96.4
C-H	[CH2]NC(=O)C(N)C#CC + [H] (hydrogen atom)	93.6
C-H	[CH2]C#CC(N)C(=O)NC + [H] (hydrogen atom)	91.3
C-H	CC#C[C](N)C(=O)NC + [H] (hydrogen atom)	72.0
C-C	CC#C[CH]N + CN[C]=O	70.3
C-N	CC#C[CH]C(=O)NC + [NH2] (amino radical)	70.3

### O=[N+]([O-])c1ccc(C2=CCCC2C(F)(F)F)cc1

bond	radicals formed	bond dissociation enthalpy (kcal/mol)
C-F	O=[N+]([O-])c1ccc(C2=CCCC2[C](F)F)cc1 + [F] (fluorine atom)	126.9
C-C	O=[N+]([O-])c1cc[c]cc1 + FC(F)(F)C1[C]=CCC1	121.4
C-H	O=[N+]([O-])c1[c]cc(C2=CCCC2C(F)(F)F)cc1 + [H] (hydrogen atom)	115.5
C-H	O=[N+]([O-])c1ccc(C2=[C]CCC2C(F)(F)F)cc1 + [H] (hydrogen atom)	113.8
C-H	O=[N+]([O-])c1c[c]c(C2=CCCC2C(F)(F)F)cc1 + [H] (hydrogen atom)	112.9
C-H	O=[N+]([O-])c1ccc(C2=CC[CH]C2C(F)(F)F)cc1 + [H] (hydrogen atom)	98.3
C-H	O=[N+]([O-])c1ccc(C2=CCC[C]2C(F)(F)F)cc1 + [H] (hydrogen atom)	89.1
C-C	O=[N+]([O-])c1ccc(C2=CCC[CH]2)cc1 + F[C](F)F	85.2
C-H	O=[N+]([O-])c1ccc(C2=C[CH]CC2C(F)(F)F)cc1 + [H] (hydrogen atom)	80.3
C-N	O=[N+][O-] + FC(F)(F)C1CCC=C1c1cc[c]cc1	74.0